Vibrations (calculated, isolated molecules, harmonic)

CC(C)[C@@H]1CS1, C5H10S

Frequencies (harmonic, cm-1): 92, 178, 227, 238, 285, 329, 414, 470, 660, 705, 818, 924, 932, 934, 971, 985, 1059, 1073, 1144, 1173, 1194, 1228, 1304, 1349, 1402, 1417, 1422, 1487, 1494, 1498, 1510, 1517, 3029, 3030, 3036, 3102, 3107, 3114, 3120, 3129, 3134, 3224
Zero-point energy: 367.6 kJ/mol
Entropy at 298.15 K (vibrations below 60 cm^-1 counted as 60): 348.3 J/(mol K)
Rotational constants (GHz): 5.108, 1.960, 1.527

N[C@@]12CCC[C@@H]1NC[C@@]2(Cl)S(=O)(=O)Nc1ncno1, C9H14ClN5O3S

Frequencies (harmonic, cm-1): 29, 44, 51, 60, 93, 143, 154, 183, 202, 215, 244, 266, 284, 299, 316, 323, 347, 364, 369, 401, 437, 455, 548, 561, 588, 607, 635, 688, 690, 738, 759, 789, 804, 806, 836, 879, 886, 902, 919, 926, 936, 944, 955, 970, 1012, 1033, 1040, 1065, 1070, 1081, 1085, 1118, 1130, 1175, 1207, 1210, 1218, 1238, 1254, 1256, 1274, 1290, 1295, 1317, 1332, 1349, 1364, 1380, 1404, 1426, 1445, 1488, 1489, 1501, 1517, 1520, 1557, 1647, 1650, 3009, 3019, 3056, 3068, 3080, 3104, 3120, 3123, 3147, 3270, 3330, 3501, 3548, 3595
Zero-point energy: 676.2 kJ/mol
Entropy at 298.15 K (vibrations below 60 cm^-1 counted as 60): 549.5 J/(mol K)
Rotational constants (GHz): 0.667, 0.245, 0.225

N[C@@]12CCC[C@H]1NC[C@@]2(Cl)S(=O)(=O)Nc1ncno1, C9H14ClN5O3S

Frequencies (harmonic, cm-1): 26, 41, 72, 76, 108, 128, 149, 195, 200, 224, 229, 278, 285, 298, 322, 330, 336, 359, 380, 401, 413, 456, 472, 540, 578, 603, 629, 632, 654, 729, 753, 770, 781, 810, 842, 854, 876, 893, 909, 917, 925, 938, 946, 970, 984, 994, 1020, 1036, 1046, 1056, 1086, 1108, 1176, 1182, 1198, 1208, 1212, 1231, 1253, 1266, 1279, 1285, 1299, 1329, 1334, 1350, 1360, 1380, 1399, 1418, 1468, 1474, 1488, 1488, 1501, 1516, 1568, 1654, 1667, 3018, 3072, 3079, 3084, 3091, 3115, 3130, 3141, 3160, 3272, 3509, 3513, 3591, 3602
Zero-point energy: 676.0 kJ/mol
Entropy at 298.15 K (vibrations below 60 cm^-1 counted as 60): 547.9 J/(mol K)
Rotational constants (GHz): 0.713, 0.229, 0.217

CC(=O)c1ccc2ccc(OCC[C@@H](CO)[N+](=O)[O-])nc2c1, C15H16N2O5

Frequencies (harmonic, cm-1): 25, 33, 48, 52, 73, 86, 103, 109, 136, 158, 169, 175, 224, 233, 254, 293, 321, 323, 338, 372, 407, 414, 421, 444, 471, 482, 500, 529, 541, 558, 593, 632, 648, 652, 668, 693, 726, 768, 794, 795, 822, 844, 864, 890, 919, 924, 956, 974, 982, 990, 1000, 1004, 1048, 1064, 1091, 1093, 1116, 1124, 1136, 1150, 1156, 1223, 1235, 1249, 1258, 1275, 1281, 1304, 1327, 1337, 1363, 1378, 1388, 1401, 1414, 1419, 1421, 1428, 1453, 1464, 1467, 1478, 1485, 1488, 1511, 1514, 1550, 1605, 1619, 1655, 1668, 1744, 3005, 3047, 3052, 3088, 3102, 3106, 3118, 3134, 3155, 3166, 3179, 3187, 3212, 3216, 3221, 3779
Zero-point energy: 787.0 kJ/mol
Entropy at 298.15 K (vibrations below 60 cm^-1 counted as 60): 607.1 J/(mol K)
Rotational constants (GHz): 0.387, 0.210, 0.158

CC(=O)COC(=S)CCF, C6H9FO2S

Frequencies (harmonic, cm-1): 38, 42, 60, 91, 99, 130, 179, 284, 301, 336, 345, 412, 460, 555, 631, 662, 780, 808, 825, 882, 973, 1021, 1059, 1070, 1094, 1122, 1199, 1221, 1251, 1274, 1310, 1315, 1354, 1390, 1409, 1429, 1466, 1475, 1485, 1490, 1526, 1797, 3041, 3063, 3072, 3080, 3112, 3121, 3131, 3158, 3168
Zero-point energy: 386.4 kJ/mol
Entropy at 298.15 K (vibrations below 60 cm^-1 counted as 60): 449.4 J/(mol K)
Rotational constants (GHz): 1.808, 0.652, 0.571

C=C(C)CSCCCl, C6H11ClS

Frequencies (harmonic, cm-1): 17, 50, 82, 127, 172, 179, 228, 272, 336, 387, 418, 510, 669, 735, 747, 768, 788, 834, 897, 920, 988, 1001, 1034, 1068, 1072, 1150, 1184, 1239, 1268, 1309, 1325, 1328, 1414, 1448, 1470, 1472, 1488, 1493, 1504, 1700, 3034, 3052, 3068, 3098, 3098, 3110, 3124, 3134, 3141, 3164, 3230
Zero-point energy: 414.8 kJ/mol
Entropy at 298.15 K (vibrations below 60 cm^-1 counted as 60): 424.4 J/(mol K)
Rotational constants (GHz): 2.172, 0.717, 0.601